Reaction thermochemistry (computed, gas phase, 298.15 K, ±0.02 to 0.04 eV):

reaction: type, heat of reaction (eV), Gibbs energy of reaction (eV), log10 K
CCOc1sncc1Cl + ClCl → CC(Cl)Oc1sncc1Cl + Cl: chlorination of a saturated carbon, -1.336, -1.281, 21.7
CCOc1sncc1Cl + O[N+](=O)[O-] → CCOc1snc([N+](=O)[O-])c1Cl + O: nitration of the aromatic ring with nitric acid, -0.957, -0.896, 15.1
CCOc1sncc1Cl + ClCl → CCOc1snc(Cl)c1Cl + Cl: chlorination of the aromatic ring, -1.239, -1.213, 20.5
CCOc1sncc1Cl + ClCl → ClCCOc1sncc1Cl + Cl: chlorination of a saturated carbon, -1.117, -1.100, 18.6
N#CC=CCCN + Br → N#CCC(Br)CCN: addition of hydrogen bromide to the C=C bond, -0.685, -0.220, 3.7
N#CC=CCCN + O → NCCC=CC(N)=O: addition of water to the C≡N bond, -0.768, -0.236, 4.0
N#CC=CCCN + O → N#CC(O)CCCN: addition of water to the C=C bond, -0.449, 0.087, -1.5
N#CC=CCCN + [H][H] → N#CCCCCN: hydrogenation of the C=C bond, -1.204, -0.822, 13.9
O=CCNC(=O)c1cccc(C(F)(F)F)c1 + CN → CN=CCNC(=O)c1cccc(C(F)(F)F)c1 + O: imine formation with methylamine, -0.284, -0.214, 3.6
O=CCNC(=O)c1cccc(C(F)(F)F)c1 + ClCl → O=CCNC(=O)c1cc(Cl)cc(C(F)(F)F)c1 + Cl: chlorination of the aromatic ring, -1.215, -1.189, 20.1
O=CCNC(=O)c1cccc(C(F)(F)F)c1 + ClCl → O=CCNC(=O)c1cc(C(F)(F)F)ccc1Cl + Cl: chlorination of the aromatic ring, -1.128, -1.093, 18.5
O=CCNC(=O)c1cccc(C(F)(F)F)c1 + C#N → N#CC(O)CNC(=O)c1cccc(C(F)(F)F)c1: addition of hydrogen cyanide to the carbonyl group, -0.651, -0.122, 2.1
ON=Cn1cc(Cl)cn1 + [H][H] → ONCn1cc(Cl)cn1: hydrogenation of the C=N bond, -0.717, -0.357, 6.0
ON=Cn1cc(Cl)cn1 + O[N+](=O)[O-] → O=[N+]([O-])c1c(Cl)cnn1C=NO + O: nitration of the aromatic ring with nitric acid, -0.700, -0.626, 10.6
ON=Cn1cc(Cl)cn1 + O[N+](=O)[O-] → O=[N+]([O-])c1nn(C=NO)cc1Cl + O: nitration of the aromatic ring with nitric acid, -0.917, -0.854, 14.4
ON=Cn1cc(Cl)cn1 + ClCl → ON=Cn1ncc(Cl)c1Cl + Cl: chlorination of the aromatic ring, -0.960, -0.926, 15.6
Cc1ccc(-c2ncccc2C(=O)O)cc1 + ClCl → Cc1ccc(-c2ncc(Cl)cc2C(=O)O)cc1 + Cl: chlorination of the aromatic ring, -1.210, -1.184, 20.0
Cc1ccc(-c2ncccc2C(=O)O)cc1 + C → Cc1ccc(-c2ncccc2C)cc1 + O=CO: exchange of groups with methane, 0.269, 0.178, -3.0
Cc1ccc(-c2ncccc2C(=O)O)cc1 + O[N+](=O)[O-] → Cc1ccc(-c2ncccc2C(=O)O)c([N+](=O)[O-])c1 + O: nitration of the aromatic ring with nitric acid, -1.239, -1.154, 19.5
Cc1ccc(-c2ncccc2C(=O)O)cc1 → Cc1ccc(-c2ccccn2)cc1 + O=C=O: loss of carbon dioxide, -0.422, -0.893, 15.1